Bonds broken and formed, calculated (gas phase, 298.15 K, bond dissociation enthalpies in kJ/mol, from a machine-learned potential, ±2 kJ/mol)

NC(=O)C1CCC(C2CC2)C1 + hydrogen chloride (Cl) → ClC1CCC(C2CC2)C1 + formamide (NC=O)
Broken: C-C in NC(=O)C1CCC(C2CC2)C1 354, Cl-H in hydrogen chloride (Cl) 431
Formed: C-Cl in ClC1CCC(C2CC2)C1 350, C-H in formamide (NC=O) 393
ΔH = 785 - 743 = 42 kJ/mol